# Geometry of CCOCn1c(F)nnc1Cl, C5H7ClFN3O (computed, gas phase, Å, at the energy minimum)

18
CCOCn1c(F)nnc1Cl C5H7ClFN3O
H 0.7224 1.6613 0.7508
H -0.7835 2.2060 -0.0453
H -1.5949 -1.1454 2.7853
H 0.6173 -0.3310 1.9594
C -0.1323 1.3580 0.1429
C -1.0970 -1.6486 1.9596
N 0.4408 0.2570 -3.2568
O -0.9008 0.3859 0.7606
C -0.1415 -0.7106 1.2681
F -1.5237 1.1166 -2.3905
H 0.3720 -1.2172 0.4461
Cl 2.9342 0.4119 -0.3661
C 1.6487 0.4407 -1.4724
N 0.4069 0.9193 -1.1374
N 1.7095 0.0481 -2.7064
H -0.5568 -2.5095 2.3490
C -0.2693 0.7571 -2.3068
H -1.8522 -1.9996 1.2601

Rotational constants (GHz): 1.093, 0.840, 0.556